Computed reaction thermochemistry (gas phase, 298.15 K, from a machine-learned potential, ±3 kJ/mol)

| reaction | heat of reaction (kJ/mol) | ΔG (kJ/mol) |
| --- | --- | --- |
| CC(C)(C)CSSCS + ClCl → CC(C)(C)CSSC(S)Cl + Cl | -112 | -109 |
| CC(C)(C)CSSCS + C → CC(C)(C)C + CSSCS | 12 | 7 |
| CC(C)(C)CSSCS + C → CC + CC(C)CSSCS | 18 | 12 |
| CC(C)(C)CSSCS + [H][H] → CC(C)(C)CS + SCS | -18 | -34 |
| OCCc1ccno1 + ClCl → OC(Cl)Cc1ccno1 + Cl | -141 | -137 |
| OCCc1ccno1 + O[N+](=O)[O-] → O=[N+]([O-])c1cnoc1CCO + O | -108 | -101 |
| OCCc1ccno1 + O[N+](=O)[O-] → O=[N+]([O-])c1cc(CCO)on1 + O | -90 | -87 |
| OCCc1ccno1 + C → CCc1ccno1 + CO | 25 | 15 |
| NCC1=CCC1 + Br → NCC1(Br)CCC1 | -98 | -49 |
| NCC1=CCC1 + [H][H] → NCC1CCC1 | -130 | -91 |
| NCC1=CCC1 + ClCl → NCC1=CCC1Cl + Cl | -132 | -130 |
| NCC1=CCC1 + Cl → NCC1(Cl)CCC1 | -92 | -43 |
| CSc1cscc1S + OO → CS(=O)c1cscc1S + O | -209 | -201 |
| CSc1cscc1S + ClCl → CSc1c(S)csc1Cl + Cl | -104 | -103 |
| CSc1cscc1S + ClCl → Sc1cscc1SCCl + Cl | -113 | -110 |
| CSc1cscc1S + O[N+](=O)[O-] → CSc1csc([N+](=O)[O-])c1S + O | -113 | -105 |